Conformers (computed, gas phase, atoms numbered as in the SMILES, hydrogens last, from a machine-learned potential, ±0.4 kJ/mol):

**C#C[C@]1(O)CC[C@H](S(C)(=O)=O)[C@@H](/C=N\O)[C@@H]1N(C)C**

| conformer | shape | relative energy (kJ/mol) |
| --- | --- | --- |
| 1 | C2-C3-O4-H21 78°; C6-C7-S8-C9 145°; C7-C12-C13-N14 62°; C13-N14-O15-H32 178°; C12-C16-N17-C18 -34°; C2 on C3 axial; O4 on C3 equatorial; S8 on C7 equatorial; C13 on C12 equatorial; N17 on C16 equatorial; hydrogen bond O4-H···N17 2.16 Å | 0.00 |
| 2 | C2-C3-O4-H21 79°; C6-C7-S8-C9 63°; C7-C12-C13-N14 64°; C13-N14-O15-H32 -179°; C12-C16-N17-C18 -34°; C2 on C3 axial; O4 on C3 equatorial; S8 on C7 equatorial; C13 on C12 equatorial; N17 on C16 equatorial; hydrogen bond O4-H···N17 2.14 Å | 5.23 |
| 3 | C2-C3-O4-H21 79°; C6-C7-S8-C9 170°; C7-C12-C13-N14 -117°; C13-N14-O15-H32 -179°; C12-C16-N17-C18 94°; C2 on C3 axial; O4 on C3 equatorial; S8 on C7 equatorial; C13 on C12 equatorial; N17 on C16 equatorial; hydrogen bond O4-H···N17 2.13 Å | 6.61 |
| 4 | C2-C3-O4-H21 82°; C6-C7-S8-C9 51°; C7-C12-C13-N14 -120°; C13-N14-O15-H32 173°; C12-C16-N17-C18 -39°; C2 on C3 axial; O4 on C3 equatorial; S8 on C7 equatorial; C13 on C12 equatorial; N17 on C16 equatorial; hydrogen bond O4-H···N17 2.10 Å | 10.62 |

**C#C[C@]1(O)CC[C@@H](S(C)(=O)=O)[C@H](/C=N/O)[C@H]1N(C)C**

| conformer | shape | relative energy (kJ/mol) |
| --- | --- | --- |
| 1 | C2-C3-O4-H21 50°; C6-C7-S8-C9 80°; C7-C12-C13-N14 120°; C13-N14-O15-H32 177°; C12-C16-N17-C18 -101°; C2 on C3 equatorial; O4 on C3 axial; S8 on C7 equatorial; C13 on C12 equatorial; N17 on C16 equatorial | 0.00 |
| 2 | C2-C3-O4-H21 -42°; C6-C7-S8-C9 79°; C7-C12-C13-N14 117°; C13-N14-O15-H32 179°; C12-C16-N17-C18 -153°; C2 on C3 equatorial; O4 on C3 axial; S8 on C7 equatorial; C13 on C12 equatorial; N17 on C16 equatorial | 2.26 |
| 3 | C2-C3-O4-H21 58°; C6-C7-S8-C9 58°; C7-C12-C13-N14 -84°; C13-N14-O15-H32 -178°; C12-C16-N17-C18 -118°; C2 on C3 equatorial; O4 on C3 axial; S8 on C7 equatorial; C13 on C12 equatorial; N17 on C16 equatorial | 4.72 |
| 4 | C2-C3-O4-H21 40°; C6-C7-S8-C9 -155°; C7-C12-C13-N14 -45°; C13-N14-O15-H32 178°; C12-C16-N17-C18 78°; C2 on C3 equatorial; O4 on C3 axial; S8 on C7 equatorial; C13 on C12 equatorial; N17 on C16 equatorial | 6.25 |
| 5 | C2-C3-O4-H21 -47°; C6-C7-S8-C9 -167°; C7-C12-C13-N14 115°; C13-N14-O15-H32 -178°; C12-C16-N17-C18 68°; C2 on C3 equatorial; O4 on C3 axial; S8 on C7 equatorial; C13 on C12 equatorial; N17 on C16 equatorial | 6.74 |

**C#C[C@]1(O)CC[C@@H](S(C)(=O)=O)[C@H](/C=N/O)[C@@H]1N(C)C**

| conformer | shape | relative energy (kJ/mol) |
| --- | --- | --- |
| 1 | C2-C3-O4-H21 94°; C6-C7-S8-C9 -155°; C7-C12-C13-N14 14°; C13-N14-O15-H32 178°; C12-C16-N17-C18 74°; C2 on C3 axial; O4 on C3 equatorial; S8 on C7 axial; C13 on C12 axial; N17 on C16 equatorial; hydrogen bond O4-H···N17 2.08 Å | 0.00 |
| 2 | C2-C3-O4-H21 75°; C6-C7-S8-C9 -57°; C7-C12-C13-N14 -3°; C13-N14-O15-H32 -179°; C12-C16-N17-C18 -45° | 7.40 |
| 3 | C2-C3-O4-H21 45°; C6-C7-S8-C9 77°; C7-C12-C13-N14 129°; C13-N14-O15-H32 178°; C12-C16-N17-C18 134°; C2 on C3 equatorial; O4 on C3 axial; S8 on C7 equatorial; C13 on C12 equatorial; N17 on C16 axial | 10.28 |
| 4 | C2-C3-O4-H21 -166°; C6-C7-S8-C9 -163°; C7-C12-C13-N14 17°; C13-N14-O15-H32 179°; C12-C16-N17-C18 -155°; C2 on C3 axial; O4 on C3 equatorial; S8 on C7 axial; C13 on C12 axial; N17 on C16 equatorial | 11.13 |
| 5 | C2-C3-O4-H21 -50°; C6-C7-S8-C9 -164°; C7-C12-C13-N14 11°; C13-N14-O15-H32 179°; C12-C16-N17-C18 57° | 12.60 |

**C#C[C@]1(O)CCC[C@@H](/N=N/c2ccccc2[P@](C)CN(C)C)C1**

| conformer | shape | relative energy (kJ/mol) |
| --- | --- | --- |
| 1 | C2-C3-O4-H25 38°; C7-C8-N9-N10 -171°; N9-N10-C11-C12 -38°; C15-C16-P17-C18 -123°; C16-P17-C19-N20 -82°; C2 on C3 equatorial; O4 on C3 axial; N9 on C8 axial; hydrogen bond O4-H···N20 1.96 Å | 0.00 |
| 2 | C2-C3-O4-H25 95°; C7-C8-N9-N10 -117°; N9-N10-C11-C12 -156°; C15-C16-P17-C18 92°; C16-P17-C19-N20 -68°; C2 on C3 equatorial; O4 on C3 axial; N9 on C8 axial | 0.70 |
| 3 | C2-C3-O4-H25 158°; C7-C8-N9-N10 -103°; N9-N10-C11-C12 36°; C15-C16-P17-C18 11°; C16-P17-C19-N20 -68°; C2 on C3 equatorial; O4 on C3 axial; N9 on C8 axial; hydrogen bond O4-H···N9 1.96 Å | 4.67 |
| 4 | C2-C3-O4-H25 -49°; C7-C8-N9-N10 -146°; N9-N10-C11-C12 34°; C15-C16-P17-C18 -9°; C16-P17-C19-N20 53°; C2 on C3 equatorial; O4 on C3 axial; N9 on C8 axial | 11.99 |
| 5 | C2-C3-O4-H25 51°; C7-C8-N9-N10 -112°; N9-N10-C11-C12 19°; C15-C16-P17-C18 -12°; C16-P17-C19-N20 -174° | 19.45 |

**C#C[C@]1(O)CCC[C@@H]2OCSC[C@]21C(N)=O**

| conformer | shape | relative energy (kJ/mol) |
| --- | --- | --- |
| 1 | C2-C3-O4-H18 -23°; C12-C13-C14-N15 -94°; C13-C14-N15-H30 10°; C2 on C3 equatorial; O4 on C3 axial; O9 on C8 equatorial; C12 on C13 equatorial; C14 on C13 axial; C7 on C8 equatorial; C14 on C13 axial; C3 on C13 equatorial; hydrogen bond N15-H···O9 2.01 Å | 0.00 |
| 2 | C2-C3-O4-H18 -36°; C12-C13-C14-N15 -74°; C13-C14-N15-H30 -22°; hydrogen bond N15-H···O9 1.93 Å | 25.20 |
| 3 | C2-C3-O4-H18 51°; C12-C13-C14-N15 -69°; C13-C14-N15-H30 -175°; hydrogen bond N15-H···O9 1.96 Å | 26.60 |

**C#C[C@]1(O)CCC[C@@H]2OCSC[C@@]21C(N)=O**

| conformer | shape | relative energy (kJ/mol) |
| --- | --- | --- |
| 1 | C2-C3-O4-H18 78°; C12-C13-C14-N15 11°; C13-C14-N15-H30 174°; C2 on C3 equatorial; O4 on C3 axial; O9 on C8 equatorial; C12 on C13 axial; C14 on C13 equatorial; C7 on C8 axial; C14 on C13 axial; C3 on C13 equatorial; hydrogen bond O4-H···O16 1.72 Å | 0.00 |
| 2 | C2-C3-O4-H18 52°; C12-C13-C14-N15 94°; C13-C14-N15-H30 -10°; C2 on C3 equatorial; O4 on C3 axial; O9 on C8 equatorial; C12 on C13 axial; C14 on C13 equatorial; C7 on C8 axial; C14 on C13 axial; C3 on C13 equatorial; hydrogen bond O4-H···O16 2.06 Å; hydrogen bond N15-H···O9 1.96 Å | 3.78 |
| 3 | C2-C3-O4-H18 -178°; C12-C13-C14-N15 59°; C13-C14-N15-H30 -10°; hydrogen bond O4-H···O16 1.90 Å | 15.18 |
| 4 | C2-C3-O4-H18 68°; C12-C13-C14-N15 27°; C13-C14-N15-H30 172°; hydrogen bond O4-H···O16 1.80 Å | 19.86 |
| 5 | C2-C3-O4-H18 -34°; C12-C13-C14-N15 -55°; C13-C14-N15-H30 -174°; hydrogen bond N15-H···O4 1.99 Å | 26.98 |